## Geometry and vibrations (computed, isolated molecules, Å, at the energy minimum)

### COCC/N=C(/CO)OC, C6H13NO3

Frequencies (harmonic, cm-1): 30, 57, 85, 119, 144, 154, 184, 199, 253, 265, 321, 377, 441, 478, 512, 534, 614, 632, 798, 866, 932, 1014, 1034, 1084, 1116, 1127, 1142, 1178, 1182, 1185, 1198, 1233, 1275, 1280, 1292, 1325, 1345, 1381, 1411, 1476, 1487, 1491, 1496, 1500, 1504, 1513, 1514, 1519, 1522, 1755, 2996, 3002, 3010, 3041, 3046, 3047, 3068, 3091, 3109, 3123, 3132, 3161, 3646
Zero-point energy: 124.4 kcal/mol
Entropy at 298.15 K (vibrations below 60 cm^-1 counted as 60): 448.4 J/(mol K)
Rotational constants (GHz): 1.781, 0.926, 0.711

23
COCC/N=C(/CO)OC C6H13NO3
C 0.516 2.571 0.319
O -0.712 1.914 0.542
C -1.443 1.700 -0.645
C -0.918 0.540 -1.481
N -1.081 -0.705 -0.756
C -0.109 -1.177 -0.100
C -0.328 -2.448 0.684
O -1.648 -2.886 0.558
O 1.121 -0.614 -0.110
C 2.100 -1.101 0.802
H 0.959 2.754 1.294
H 0.359 3.529 -0.187
H 1.202 1.962 -0.273
H -1.449 2.611 -1.255
H -2.463 1.481 -0.335
H 0.117 0.718 -1.775
H -1.522 0.484 -2.387
H 0.361 -3.215 0.316
H -0.088 -2.271 1.736
H -2.070 -2.229 -0.019
H 1.790 -0.934 1.832
H 2.307 -2.158 0.643
H 2.998 -0.527 0.600

### COCC/N=C(/COC(C)=O)OC, C8H15NO4

Frequencies (harmonic, cm-1): 19, 48, 58, 63, 80, 93, 101, 109, 155, 209, 212, 226, 238, 310, 321, 336, 389, 422, 491, 532, 577, 589, 628, 695, 809, 852, 862, 966, 993, 1010, 1053, 1069, 1081, 1106, 1121, 1136, 1173, 1178, 1183, 1191, 1226, 1260, 1270, 1288, 1324, 1336, 1390, 1406, 1416, 1432, 1468, 1476, 1476, 1481, 1486, 1487, 1493, 1503, 1514, 1517, 1521, 1755, 1808, 2997, 3000, 3017, 3040, 3065, 3070, 3072, 3091, 3093, 3115, 3126, 3136, 3142, 3163, 3182
Zero-point energy: 147.7 kcal/mol
Entropy at 298.15 K (vibrations below 60 cm^-1 counted as 60): 527.7 J/(mol K)
Rotational constants (GHz): 0.782, 0.679, 0.425

28
COCC/N=C(/COC(C)=O)OC C8H15NO4
C -0.230 0.256 2.756
O -1.642 0.208 2.718
C -2.159 -0.705 1.775
C -2.077 -0.233 0.335
N -0.750 -0.445 -0.229
C -0.436 0.195 -1.267
C 0.918 0.014 -1.914
O 1.696 -0.927 -1.201
C 2.246 -0.453 -0.060
C 2.855 -1.565 0.732
O 2.228 0.710 0.247
O -1.308 1.035 -1.888
C -0.809 1.954 -2.855
H 0.196 0.705 1.859
H 0.189 -0.749 2.873
H 0.038 0.857 3.622
H -1.655 -1.675 1.868
H -3.208 -0.831 2.042
H -2.378 0.815 0.282
H -2.798 -0.807 -0.255
H 0.799 -0.397 -2.915
H 1.442 0.966 -1.975
H 3.475 -2.188 0.092
H 3.437 -1.154 1.548
H 2.049 -2.183 1.124
H -0.357 1.443 -3.704
H -1.671 2.514 -3.199
H -0.090 2.639 -2.409

### COCC/N=C(/Cc1ccc([N+](=O)[O-])cc1)OC, C12H16N2O4

Frequencies (harmonic, cm-1): 26, 29, 38, 49, 58, 76, 92, 106, 120, 160, 205, 215, 228, 251, 272, 297, 317, 350, 367, 402, 418, 459, 480, 528, 545, 600, 637, 652, 693, 736, 753, 815, 820, 853, 867, 872, 876, 915, 977, 991, 1017, 1036, 1052, 1085, 1114, 1128, 1134, 1148, 1168, 1179, 1181, 1191, 1206, 1215, 1223, 1232, 1272, 1290, 1303, 1315, 1350, 1363, 1385, 1387, 1423, 1452, 1475, 1480, 1486, 1499, 1500, 1509, 1514, 1515, 1523, 1538, 1583, 1648, 1654, 1739, 2986, 2996, 3028, 3037, 3051, 3052, 3064, 3102, 3114, 3116, 3133, 3159, 3175, 3180, 3230, 3234
Zero-point energy: 173.4 kcal/mol
Entropy at 298.15 K (vibrations below 60 cm^-1 counted as 60): 579.4 J/(mol K)
Rotational constants (GHz): 0.653, 0.232, 0.187

34
COCC/N=C(/Cc1ccc([N+](=O)[O-])cc1)OC C12H16N2O4
C -0.501 -3.470 1.075
O 0.502 -2.612 0.583
C 1.701 -2.742 1.319
C 2.716 -1.767 0.767
N 2.254 -0.412 1.015
C 1.916 0.314 0.035
C 1.302 1.661 0.297
C -0.193 1.667 0.064
C -0.941 0.494 0.171
C -2.318 0.518 -0.016
C -2.931 1.725 -0.310
N -4.384 1.754 -0.513
O -4.996 0.705 -0.381
O -4.895 2.827 -0.800
C -2.216 2.907 -0.426
C -0.842 2.866 -0.238
O 2.005 -0.123 -1.250
C 1.806 0.800 -2.313
H -0.196 -4.518 0.999
H -0.733 -3.248 2.121
H -1.390 -3.315 0.469
H 1.514 -2.526 2.377
H 2.083 -3.766 1.234
H 3.650 -1.910 1.313
H 2.889 -1.981 -0.288
H 1.509 1.887 1.341
H 1.767 2.439 -0.310
H -0.448 -0.445 0.395
H -2.914 -0.378 0.061
H -2.732 3.825 -0.660
H -0.267 3.778 -0.327
H 0.815 1.252 -2.274
H 1.897 0.219 -3.224
H 2.570 1.578 -2.307

### COCC/N=C(/Cc1ccco1)OC, C10H15NO3

Frequencies (harmonic, cm-1): 21, 27, 57, 66, 90, 97, 106, 123, 205, 215, 229, 239, 257, 278, 348, 377, 442, 512, 596, 610, 636, 680, 746, 777, 807, 818, 832, 880, 900, 945, 960, 1008, 1028, 1076, 1095, 1102, 1122, 1137, 1160, 1174, 1178, 1182, 1187, 1216, 1236, 1238, 1242, 1264, 1304, 1310, 1346, 1361, 1431, 1438, 1480, 1483, 1485, 1488, 1500, 1514, 1514, 1516, 1531, 1548, 1640, 1739, 2984, 2994, 3022, 3030, 3042, 3046, 3066, 3077, 3117, 3121, 3136, 3161, 3257, 3268, 3295
Zero-point energy: 152.6 kcal/mol
Entropy at 298.15 K (vibrations below 60 cm^-1 counted as 60): 520.7 J/(mol K)
Rotational constants (GHz): 1.524, 0.263, 0.244

29
COCC/N=C(/Cc1ccco1)OC C10H15NO3
C -0.851 -5.194 1.024
O -0.440 -3.913 1.434
C -0.854 -2.922 0.521
C -0.357 -1.584 1.015
N -0.821 -0.554 0.099
C -0.510 0.643 0.366
C -0.942 1.755 -0.548
C 0.196 2.277 -1.356
C 1.375 1.742 -1.760
C 2.025 2.750 -2.545
C 1.191 3.816 -2.552
O 0.068 3.549 -1.828
O 0.246 0.935 1.458
C 0.470 2.296 1.812
H -0.535 -5.900 1.787
H -0.396 -5.469 0.068
H -1.940 -5.244 0.917
H -0.450 -3.125 -0.478
H -1.947 -2.906 0.440
H 0.733 -1.594 1.076
H -0.728 -1.405 2.027
H -1.714 1.343 -1.195
H -1.382 2.579 0.014
H 1.727 0.751 -1.533
H 2.982 2.687 -3.032
H 1.239 4.790 -3.001
H 1.117 2.266 2.682
H -0.464 2.790 2.079
H 0.965 2.840 1.010

### COC/N=C(/CBr)OC, C5H10BrNO2

Frequencies (harmonic, cm-1): 33, 67, 112, 121, 135, 152, 202, 211, 253, 328, 366, 431, 527, 578, 646, 734, 827, 903, 975, 1043, 1075, 1120, 1144, 1181, 1183, 1192, 1214, 1234, 1241, 1322, 1327, 1413, 1474, 1475, 1487, 1489, 1497, 1513, 1519, 1523, 1732, 2977, 3002, 3043, 3082, 3090, 3124, 3125, 3147, 3166, 3208
Zero-point energy: 97.2 kcal/mol
Entropy at 298.15 K (vibrations below 60 cm^-1 counted as 60): 440.3 J/(mol K)
Rotational constants (GHz): 1.789, 0.521, 0.430

19
COC/N=C(/CBr)OC C5H10BrNO2
C 1.156 -2.835 1.377
O 1.794 -2.137 0.327
C 0.925 -1.268 -0.333
N 0.504 -0.192 0.541
C -0.172 0.745 0.024
C -0.624 1.875 0.889
Br -2.534 1.730 1.268
O -0.515 0.718 -1.288
C -1.017 1.903 -1.903
H 1.898 -3.495 1.815
H 0.322 -3.431 0.993
H 0.782 -2.147 2.136
H 1.469 -0.880 -1.193
H 0.038 -1.808 -0.692
H -0.116 1.805 1.841
H -0.485 2.853 0.442
H -1.926 2.250 -1.416
H -0.262 2.689 -1.900
H -1.238 1.627 -2.928

### COC/N=C(\CC(=O)O)OC, C6H11NO4

Frequencies (harmonic, cm-1): 42, 71, 81, 108, 128, 157, 186, 212, 226, 258, 301, 368, 387, 445, 518, 573, 585, 654, 685, 738, 865, 907, 937, 955, 1066, 1099, 1108, 1157, 1164, 1185, 1188, 1208, 1226, 1232, 1298, 1325, 1366, 1408, 1413, 1459, 1481, 1484, 1491, 1498, 1507, 1513, 1528, 1725, 1823, 3016, 3028, 3060, 3073, 3081, 3095, 3141, 3143, 3149, 3173, 3773
Zero-point energy: 113.0 kcal/mol
Entropy at 298.15 K (vibrations below 60 cm^-1 counted as 60): 455.0 J/(mol K)
Rotational constants (GHz): 1.274, 0.992, 0.700

22
COC/N=C(\CC(=O)O)OC C6H11NO4
C 2.257 -0.906 0.470
O 1.070 -1.606 0.134
C 0.081 -1.478 1.126
N -0.501 -0.152 1.232
C -1.004 0.352 0.184
C -1.078 -0.244 -1.192
C 0.132 0.119 -2.014
O 0.946 0.959 -1.743
O 0.175 -0.610 -3.146
O -1.564 1.571 0.194
C -1.484 2.274 1.434
H 2.649 -1.258 1.428
H 2.979 -1.115 -0.314
H 2.082 0.169 0.519
H 0.506 -1.724 2.102
H -0.686 -2.217 0.884
H -1.957 0.145 -1.706
H -1.151 -1.328 -1.155
H 0.956 -0.312 -3.629
H -1.963 3.230 1.253
H -0.444 2.408 1.722
H -1.999 1.724 2.218